Computed deprotonation enthalpies (gas phase, 298.15 K, machine-learned potential, ±2 kJ/mol)

**CC(=O)OC(N)C(=O)NCC(N)=O**

ion formed: atom | deprotonation enthalpy (kJ/mol)
CC(=O)OC(N)C(=O)[N-]CC(N)=O: N | 1439
CC(=O)OC(N)C(=O)NCC([NH-])=O: N | 1459
[CH2-]C(=O)OC(N)C(=O)NCC(N)=O: C | 1468
CC(=O)OC(N)C(=O)N[CH-]C(N)=O: C | 1498
CC(=O)O[C-](N)C(=O)NCC(N)=O: C | 1509

**CC(=O)OC(N)C(=O)NCC=O**

CC(=O)OC(N)C(=O)[N-]CC=O: N | 1449
CC(=O)OC(N)C(=O)N[CH-]C=O: C | 1456
[CH2-]C(=O)OC(N)C(=O)NCC=O: C | 1503
CC(=O)O[C-](N)C(=O)NCC=O: C | 1541

**CC(=O)OC(N)C(=O)NCCN**

CC(=O)OC(N)C(=O)[N-]CCN: N | 1476
[CH2-]C(=O)OC(N)C(=O)NCCN: C | 1493
CC(=O)O[C-](N)C(=O)NCCN: C | 1550

**CC(=O)OC(N)C(=O)NCF**

CC(=O)OC(N)C(=O)[N-]CF: N | 1451
[CH2-]C(=O)OC(N)C(=O)NCF: C | 1491
CC(=O)O[C-](N)C(=O)NCF: C | 1515